**Enthalpies of homolysis (calculated, isolated molecules, 298.15 K, some bonds left out, ±2 kJ/mol)**

O=[N+]([O-])c1ccc(C2=NOCC2)cc1

| bond | radicals formed | enthalpy of homolysis (kJ/mol) |
| --- | --- | --- |
| C-C | O=[N+]([O-])c1cc[c]cc1 + [C]1=NOCC1 | 506.8 |
| C-H | O=[N+]([O-])c1[c]cc(C2=NOCC2)cc1 + hydrogen atom ([H]) | 484.0 |
| C-H | O=[N+]([O-])c1c[c]c(C2=NOCC2)cc1 + hydrogen atom ([H]) | 481.5 |
| C-H | O=[N+]([O-])c1ccc(C2=NO[CH]C2)cc1 + hydrogen atom ([H]) | 390.6 |
| C-H | O=[N+]([O-])c1ccc(C2=NOC[CH]2)cc1 + hydrogen atom ([H]) | 352.1 |
| C-N | O=[N+][O-] + [c]1ccc(C2=NOCC2)cc1 | 307.3 |

OC1=NOCC1

| bond | radicals formed | enthalpy of homolysis (kJ/mol) |
| --- | --- | --- |
| C-O | hydroxyl radical ([OH]) + [C]1=NOCC1 | 481.9 |
| O-H | [O]C1=NOCC1 + hydrogen atom ([H]) | 333.2 |
| C-H | OC1=NO[CH]C1 + hydrogen atom ([H]) | 389.6 |
| C-H | OC1=NOC[CH]1 + hydrogen atom ([H]) | 355.1 |

SC1=NOCC1

| bond | radicals formed | enthalpy of homolysis (kJ/mol) |
| --- | --- | --- |
| C-S | sulfanyl radical ([SH]) + [C]1=NOCC1 | 375.3 |
| S-H | [S]C1=NOCC1 + hydrogen atom ([H]) | 335.8 |
| C-H | SC1=NO[CH]C1 + hydrogen atom ([H]) | 390.3 |
| C-H | SC1=NOC[CH]1 + hydrogen atom ([H]) | 352.9 |

[SiH3]C1=NOCC1

| bond | radicals formed | enthalpy of homolysis (kJ/mol) |
| --- | --- | --- |
| C-Si | [SiH3] + [C]1=NOCC1 | 419.4 |
| Si-H | [SiH2]C1=NOCC1 + hydrogen atom ([H]) | 379.1 |
| C-H | [SiH3]C1=NOC[CH]1 + hydrogen atom ([H]) | 349.1 |

c1cc(C2=NOCC2)ccn1

| bond | radicals formed | enthalpy of homolysis (kJ/mol) |
| --- | --- | --- |
| C-C | [c]1ccncc1 + [C]1=NOCC1 | 501.2 |
| C-H | [c]1cc(C2=NOCC2)ccn1 + hydrogen atom ([H]) | 449.1 |
| C-H | [c]1cnccc1C1=NOCC1 + hydrogen atom ([H]) | 472.9 |
| C-H | [CH]1CC(c2ccncc2)=NO1 + hydrogen atom ([H]) | 390.4 |
| C-H | [CH]1CON=C1c1ccncc1 + hydrogen atom ([H]) | 351.8 |

c1ccc(OC2=NOCC2)cc1

| bond | radicals formed | enthalpy of homolysis (kJ/mol) |
| --- | --- | --- |
| C-O | phenyl radical ([c]1ccccc1) + [O]C1=NOCC1 | 293.8 |
| C-O | phenoxy radical ([O]c1ccccc1) + [C]1=NOCC1 | 343.2 |
| C-H | [c]1ccc(OC2=NOCC2)cc1 + hydrogen atom ([H]) | 474.5 |
| C-H | [c]1cccc(OC2=NOCC2)c1 + hydrogen atom ([H]) | 472.6 |
| C-H | [c]1ccccc1OC1=NOCC1 + hydrogen atom ([H]) | 480.3 |
| C-H | [CH]1CC(Oc2ccccc2)=NO1 + hydrogen atom ([H]) | 389.7 |
| C-H | [CH]1CON=C1Oc1ccccc1 + hydrogen atom ([H]) | 357.2 |

c1coc(C2=NOCC2)c1

| bond | radicals formed | enthalpy of homolysis (kJ/mol) |
| --- | --- | --- |
| C-C | [c]1ccco1 + [C]1=NOCC1 | 538.0 |
| C-H | [c]1coc(C2=NOCC2)c1 + hydrogen atom ([H]) | 502.5 |
| C-H | [c]1ccc(C2=NOCC2)o1 + hydrogen atom ([H]) | 503.0 |
| C-H | [CH]1CC(c2ccco2)=NO1 + hydrogen atom ([H]) | 390.3 |
| C-H | [CH]1CON=C1c1ccco1 + hydrogen atom ([H]) | 350.0 |
| C-H | [c]1ccoc1C1=NOCC1 + hydrogen atom ([H]) | 505.2 |

c1csc(C2=NOCC2)c1

| bond | radicals formed | enthalpy of homolysis (kJ/mol) |
| --- | --- | --- |
| C-C | [c]1cccs1 + [C]1=NOCC1 | 528.0 |
| C-H | [c]1csc(C2=NOCC2)c1 + hydrogen atom ([H]) | 484.6 |
| C-H | [c]1ccc(C2=NOCC2)s1 + hydrogen atom ([H]) | 492.1 |
| C-H | [CH]1CC(c2cccs2)=NO1 + hydrogen atom ([H]) | 389.9 |
| C-H | [CH]1CON=C1c1cccs1 + hydrogen atom ([H]) | 354.8 |
| C-H | [c]1ccsc1C1=NOCC1 + hydrogen atom ([H]) | 483.5 |